**Computed reaction enthalpies from bond strengths (gas phase, 298.15 K, bond dissociation enthalpies in kJ/mol, ±2 kJ/mol)**

Nc1cc(Cc2ccccc2)no1 + O → Nc1cc(O)no1 + Cc1ccccc1: ΔH 34 kJ/mol
  broken: C-C in Nc1cc(Cc2ccccc2)no1 403, O-H in O 496
  formed: C-O in Nc1cc(O)no1 490, C-H in Cc1ccccc1 375

Nc1cc(Cc2ccccc2)on1 + Br → BrCc1ccccc1 + Nc1ccon1: ΔH 40 kJ/mol
  broken: C-C in Nc1cc(Cc2ccccc2)on1 414, Br-H in Br 365
  formed: C-Br in BrCc1ccccc1 245, C-H in Nc1ccon1 494

Nc1cc(S)no1 + S → Sc1cc(S)on1 + N: ΔH 14 kJ/mol
  broken: C-N in Nc1cc(S)no1 472, S-H in S 380
  formed: C-S in Sc1cc(S)on1 389, N-H in N 449